Calculated geometry (gas phase, Å, at the energy minimum):

23
C8H12O2S
H 1.3298 -3.3764 -0.5545
H 2.6285 -0.6032 -1.4036
C 0.2145 -1.3156 0.1579
H 2.5882 -2.1109 -2.3416
C 1.8648 -3.0012 0.3133
H -0.2529 -0.1949 1.9854
C -1.4010 0.5020 0.3454
H -1.5864 0.3589 -0.7135
C -2.1600 1.5891 1.0396
H 1.9914 -3.7814 1.0575
H -0.7965 3.2541 0.5510
H 4.1301 -1.2733 -2.0664
S 3.5097 -2.4712 -0.1428
C -0.4979 -0.2829 0.9361
H -3.7466 3.4296 -0.2561
C -1.8295 2.9365 0.4629
H -2.4212 4.6825 -0.5555
O 0.0565 -1.5464 -1.0157
C 3.1630 -1.5196 -1.6346
H -1.9265 1.5693 2.1058
H -3.2317 1.4102 0.9298
C -2.7109 3.7247 -0.1491
O 1.0847 -1.9800 0.9484

Structure: C=CC/C=C/C(=O)OCSC

32
C14H16O2
C 0.9498 -3.4938 0.8132
C 0.0828 -2.9060 -0.0985
H 2.5883 4.5139 -2.2286
H -0.1778 1.7636 -2.1676
C -1.8602 -1.4235 -0.6602
H -0.6998 5.2423 -1.2680
H 1.3296 -4.9007 3.4704
C -1.3868 0.8870 -0.5589
C 0.8116 -3.2634 2.1820
C 0.5485 4.2213 -2.6597
O -2.0016 0.9752 0.4766
H -2.8018 -1.1361 -0.1990
C -0.9421 -2.0667 0.3353
C 1.8382 4.3032 -2.9796
H 0.8226 4.7090 -0.6033
C 0.0133 4.4124 -1.2760
H 0.2038 -3.0974 -1.1572
C -0.6827 1.9927 -1.2402
H -1.1952 3.3464 0.2424
H 1.7421 -4.1409 0.4594
H -1.8576 -1.1579 2.0433
H -0.1792 4.0033 -3.4338
H -0.3318 -2.2233 3.6675
O -1.2566 -0.2556 -1.2587
C -1.0799 -1.8260 1.7002
H -2.0454 -2.0856 -1.5018
C -0.6729 3.2118 -0.6983
H 1.8369 -3.3265 4.0700
C -0.2131 -2.4208 2.6098
H 2.1770 4.1655 -3.9958
H 2.7139 -4.0937 2.7437
C 1.7260 -3.9297 3.1708

Structure: C=CC/C=C/C(=O)OCc1ccc(C)cc1

19
C7H10O2
H -1.6513 1.0197 -0.6781
C -0.6639 0.5819 -0.5598
C 1.0803 0.9414 0.9780
H 0.5488 1.5726 3.0118
O -0.2462 0.9635 0.7609
H -2.9942 -2.2040 -1.5780
C 1.3862 1.3356 2.3725
H -2.5745 -2.1788 -3.3775
H 3.4550 1.1408 2.1183
C -2.3019 -1.9281 -2.3628
O 1.8965 0.6422 0.1417
H 0.0186 1.0149 -1.2887
C -1.1541 -1.3135 -2.0824
C -0.7203 -0.9297 -0.7024
H -0.4808 -1.0518 -2.8917
H 2.8896 1.6730 3.8066
H -1.4105 -1.3372 0.0367
H 0.2743 -1.3288 -0.4993
C 2.6483 1.3864 2.7943

Structure: C=CCCOC(=O)C=C

23
C8H11NO3
C 1.6401 -0.6908 2.5772
H -2.4121 3.4440 -0.9900
H 2.6700 -0.6347 2.8974
N -1.7671 2.7049 -1.2011
H -1.4159 -2.3334 -0.2135
H 1.0290 0.1932 2.7051
C -0.5938 3.0634 -1.7527
H 1.2362 2.4476 -2.6232
H 1.4807 0.2226 -2.0472
O 0.3239 -1.3293 -0.7069
O -0.3142 4.2147 -2.0532
H 1.7723 -2.6737 1.9290
C 1.1347 -1.8037 2.0496
H -0.8311 -1.0180 1.7803
C -0.2812 -1.9374 1.5846
H -1.9267 1.7583 -0.8881
H -0.7825 -2.7415 2.1303
H 0.1190 -3.2280 -0.1058
C 0.5795 0.7179 -1.7139
C -0.3784 -2.2856 0.1087
C -0.2994 -0.1669 -0.9175
O -1.4162 0.0662 -0.5047
C 0.4333 2.0103 -2.0444

Structure: C=CCCOC(=O)/C=C\C(N)=O

26
C10H14O2
C -2.4559 3.3364 -1.8053
H 3.3134 -2.6831 -0.5151
C 3.0186 -2.7505 0.5269
C 0.5901 -2.3320 0.2508
C -2.1705 1.6255 0.0557
H -0.7222 4.5177 -1.0830
H -0.6734 2.0553 -1.4555
C -0.6343 -0.3387 -0.0236
H 3.4007 -3.6769 2.3787
H -2.0601 4.3207 0.1373
H -2.1890 3.4654 -2.8423
H -3.0486 2.0587 0.5268
C -1.5886 3.9598 -0.7646
C -1.5454 2.4598 -0.9713
C 3.6697 -3.5861 1.3344
O 0.1276 0.0020 -0.8992
H -3.5159 3.2740 -1.6094
C -1.7951 0.4112 0.4857
C 1.8665 -1.8949 0.9513
H 2.0574 -0.8524 0.6931
H 0.3115 -3.3389 0.5502
O -0.5204 -1.5098 0.6371
H -2.3599 -0.0792 1.2643
H 0.7088 -2.2904 -0.8303
H 4.4886 -4.1928 0.9766
H 1.7262 -1.9607 2.0306

Structure: C=CCCOC(=O)/C=C\C1CC1